Conformers of CCO[C@H]1CCCC[C@H]1O[C@H]1OCC[C@@H]2CCC[C@H]21 (calculated, gas phase, atoms numbered as in the SMILES, hydrogens last, ±0.1 kcal/mol)

conformer: shape | ΔE (kcal/mol)
1: C1-C2-O3-C4 -180°; C2-O3-C4-C5 145°; C8-C9-O10-C11 -75°; C9-O10-C11-O12 81°; O3 on C4 axial; O10 on C9 equatorial; O10 on C11 axial; C16 on C15 equatorial; C18 on C19 equatorial | 0.00
2: C1-C2-O3-C4 174°; C2-O3-C4-C5 89°; C8-C9-O10-C11 74°; C9-O10-C11-O12 90°; O3 on C4 axial; O10 on C9 equatorial; O10 on C11 axial; C16 on C15 equatorial; C18 on C19 equatorial | 1.43
3: C1-C2-O3-C4 -110°; C2-O3-C4-C5 68°; C8-C9-O10-C11 -76°; C9-O10-C11-O12 96°; O3 on C4 equatorial; O10 on C9 axial; O10 on C11 axial; C16 on C15 equatorial; C18 on C19 equatorial | 2.14